Calculated bond dissociation enthalpies of CC(=O)OC(N)C(=O)OCC1CC1 (gas phase, 298.15 K, ±0.6 kcal/mol)

bond: radicals formed; bond dissociation enthalpy (kcal/mol)
C-H: CC(=O)OC(N)C(=O)OCC1[CH]C1 + hydrogen atom ([H]); 109.2
C-H: CC(=O)OC(N)C(=O)OC[C]1CC1 + hydrogen atom ([H]); 107.8
N-H: CC(=O)OC([NH])C(=O)OCC1CC1 + hydrogen atom ([H]); 103.4
C-O: CC(=O)OC(N)[C]=O + [O]CC1CC1; 100.7
C-O: acetyl radical (C[C]=O) + NC([O])C(=O)OCC1CC1; 100.5
C-C: [CH2]OC(=O)C(N)OC(C)=O + [CH]1CC1; 99.6
C-H: [CH2]C(=O)OC(N)C(=O)OCC1CC1 + hydrogen atom ([H]); 98.8
C-H: CC(=O)OC(N)C(=O)O[CH]C1CC1 + hydrogen atom ([H]); 96.7
C-C: methyl radical ([CH3]) + NC(O[C]=O)C(=O)OCC1CC1; 94.2
C-O: CC(=O)OC(N)C([O])=O + [CH2]C1CC1; 88.1
C-C: CC(=O)O[CH]N + O=[C]OCC1CC1; 87.2
C-H: CC(=O)O[C](N)C(=O)OCC1CC1 + hydrogen atom ([H]); 86.0
C-N: CC(=O)O[CH]C(=O)OCC1CC1 + amino radical ([NH2]); 83.8
C-O: CC([O])=O + N[CH]C(=O)OCC1CC1; 72.1